# Bond dissociation enthalpies of C=CC(NC=CCC)C1CCC1 (calculated, gas phase, 298.15 K, ±2 kJ/mol)

bond: radicals formed, bond dissociation enthalpy (kJ/mol)
C-H: [CH]=CC(NC=CCC)C1CCC1 + [H], 464.3
C-H: C=CC(NC=[C]CC)C1CCC1 + [H], 457.4
C-H: C=[C]C(NC=CCC)C1CCC1 + [H], 454.3
C-H: C=CC(N[C]=CCC)C1CCC1 + [H], 445.3
C-H: [CH2]CC=CNC(C=C)C1CCC1 + [H], 425.7
C-H: C=CC(NC=CCC)C1[CH]CC1 + [H], 420.0
C-C: [CH]=CNC(C=C)C1CCC1 + [CH2]C, 419.7
C-H: C=CC(NC=CCC)C1C[CH]C1 + [H], 417.6
C-N: C=CC([NH])C1CCC1 + [CH]=CCC, 414.8
C-H: C=CC(NC=CCC)[C]1CCC1 + [H], 414.5
C-C: [CH]=C + CCC=CN[CH]C1CCC1, 381.0
C-H: C=CC(NC=C[CH]C)C1CCC1 + [H], 349.2
N-H: C=CC([N]C=CCC)C1CCC1 + [H], 345.1
C-H: C=C[C](NC=CCC)C1CCC1 + [H], 321.0
C-C: [CH2]C=CNC(C=C)C1CCC1 + [CH3], 302.4
C-C: C=C[CH]NC=CCC + [CH]1CCC1, 283.9
C-N: C=C[CH]C1CCC1 + CCC=C[NH], 229.9